## Computed reaction enthalpies from bond strengths (isolated molecules, 298.15 K, bond dissociation enthalpies in kJ/mol, ±3 kJ/mol)

c1ccc(CN2CCOC(C3CC3)C2)cc1 + chlorine (ClCl) -> ClC1CN(Cc2ccccc2)CCO1 + chlorocyclopropane (ClC1CC1)
Broken: C-C in c1ccc(CN2CCOC(C3CC3)C2)cc1 411.2, Cl-Cl in chlorine (ClCl) 242.0
Formed: C-Cl in ClC1CN(Cc2ccccc2)CCO1 354.7, C-Cl in chlorocyclopropane (ClC1CC1) 383.8
ΔH = 653.2 - 738.5 = -85.3 kJ/mol

C=COCC=Cc1ccc([N+](=O)[O-])cc1 + hydrogen peroxide (OO) -> O=[N+]([O-])c1ccc(C=CCO)cc1 + C=COO
Broken: C-O in C=COCC=Cc1ccc([N+](=O)[O-])cc1 190.9, O-O in hydrogen peroxide (OO) 209.5
Formed: C-O in O=[N+]([O-])c1ccc(C=CCO)cc1 309.9, O-O in C=COO 91.3
ΔH = 400.4 - 401.2 = -0.8 kJ/mol

C#CCOC(=O)C(O)C(C)(C)C + hydrogen peroxide (OO) -> CC(C)(C)C(O)C(=O)O + C#CCOO
Broken: C-O in C#CCOC(=O)C(O)C(C)(C)C 419.6, O-O in hydrogen peroxide (OO) 209.5
Formed: C-O in CC(C)(C)C(O)C(=O)O 455.6, O-O in C#CCOO 189.9
ΔH = 629.1 - 645.5 = -16.4 kJ/mol

C=CN1CCOC(C)C1 + water (O) -> C=CN1CCOC(CO)C1 + hydrogen ([H][H])
Broken: C-H in C=CN1CCOC(C)C1 430.8, O-H in water (O) 496.4
Formed: C-O in C=CN1CCOC(CO)C1 401.7, H-H in hydrogen ([H][H]) 435.4
ΔH = 927.2 - 837.1 = 90.1 kJ/mol